**Bond lengths and angles, computed (isolated molecules, atoms numbered as in the SMILES, hydrogens last)**

**O=[N+]([O-])[C@H]1CC[C@H](C2CC2)C[C@H]1Cl**

bond,length (Å)
O1=N2,1.222
N2-O3,1.217
N2-C4,1.508
C4-C5,1.513
C5-C6,1.528
C6-C7,1.527
C7-C8,1.505
C8-C9,1.501
C9-C10,1.506
C7-C11,1.527
C11-C12,1.520
C12-Cl13,1.795
C12-C4,1.523
C10-C8,1.501
C4-H14,1.092
C5-H15,1.088
C5-H16,1.089
C6-H17,1.096
C6-H18,1.090
C7-H19,1.095
C8-H20,1.084
C9-H21,1.079
C9-H22,1.081
C10-H23,1.081
C10-H24,1.079
C11-H25,1.090
C11-H26,1.096
C12-H27,1.086

angle,value (degrees)
O1-N2-O3,125.5
O1-N2-C4,115.9
O3-N2-C4,118.6
N2-C4-C5,112.6
N2-C4-C12,109.0
C5-C4-C12,113.4
C4-C5-C6,109.1
C5-C6-C7,111.9
C6-C7-C8,111.7
C6-C7-C11,110.1
C8-C7-C11,110.7
C7-C8-C9,119.2
C7-C8-C10,119.3
C9-C8-C10,60.2

**O=[N+]([O-])[C@H]1CC[C@H](C2CC2)C[C@@H]1Cl**

bond,length (Å)
O1=N2,1.219
N2-O3,1.222
N2-C4,1.502
C4-C5,1.525
C5-C6,1.524
C6-C7,1.526
C7-C8,1.505
C8-C9,1.501
C9-C10,1.506
C7-C11,1.529
C11-C12,1.519
C12-Cl13,1.789
C12-C4,1.515
C10-C8,1.501
C4-H14,1.088
C5-H15,1.090
C5-H16,1.092
C6-H17,1.094
C6-H18,1.090
C7-H19,1.097
C8-H20,1.084
C9-H21,1.081
C9-H22,1.079
C10-H23,1.081
C10-H24,1.079
C11-H25,1.090
C11-H26,1.094
C12-H27,1.088

angle,value (degrees)
O1-N2-O3,125.5
O1-N2-C4,117.3
O3-N2-C4,117.1
N2-C4-C5,108.2
N2-C4-C12,110.4
C5-C4-C12,111.0
C4-C5-C6,110.2
C5-C6-C7,111.3
C6-C7-C8,111.8
C6-C7-C11,109.9
C8-C7-C11,110.8
C7-C8-C9,119.4
C7-C8-C10,119.4
C9-C8-C10,60.2

**O=[N+]([O-])[C@H]1CC[C@@H](C2CC2)C[C@@H]1Cl**

bond,length (Å)
O1=N2,1.222
N2-O3,1.219
N2-C4,1.519
C4-C5,1.522
C5-C6,1.524
C6-C7,1.527
C7-C8,1.505
C8-C9,1.501
C9-C10,1.506
C7-C11,1.527
C11-C12,1.520
C12-Cl13,1.801
C12-C4,1.526
C10-C8,1.501
C4-H14,1.089
C5-H15,1.091
C5-H16,1.087
C6-H17,1.090
C6-H18,1.096
C7-H19,1.096
C8-H20,1.084
C9-H21,1.079
C9-H22,1.081
C10-H23,1.079
C10-H24,1.081
C11-H25,1.090
C11-H26,1.093
C12-H27,1.084

angle,value (degrees)
O1-N2-O3,124.9
O1-N2-C4,118.7
O3-N2-C4,116.4
N2-C4-C5,109.0
N2-C4-C12,110.0
C5-C4-C12,113.0
C4-C5-C6,111.4
C5-C6-C7,111.3
C6-C7-C8,111.7
C6-C7-C11,109.9
C8-C7-C11,110.5
C7-C8-C9,119.5
C7-C8-C10,119.5
C9-C8-C10,60.2